# Computed enthalpies of homolysis (isolated molecules, 298.15 K, ±0.5 kcal/mol)

## CC(C)(C)COCC#N

{"bond": "C-C", "radicals_formed": "[CH2]OCC(C)(C)C + [C]#N", "enthalpy_of_homolysis_kcal_per_mol": 113.9}
{"bond": "C-H", "radicals_formed": "[CH2]C(C)(C)COCC#N + [H]", "enthalpy_of_homolysis_kcal_per_mol": 102.6}
{"bond": "C-H", "radicals_formed": "CC(C)(C)[CH]OCC#N + [H]", "enthalpy_of_homolysis_kcal_per_mol": 97.7}
{"bond": "C-O", "radicals_formed": "[CH2]C(C)(C)C + N#CC[O]", "enthalpy_of_homolysis_kcal_per_mol": 89.9}
{"bond": "C-C", "radicals_formed": "[CH3] + C[C](C)COCC#N", "enthalpy_of_homolysis_kcal_per_mol": 88.3}
{"bond": "C-C", "radicals_formed": "C[C](C)C + [CH2]OCC#N", "enthalpy_of_homolysis_kcal_per_mol": 86.7}
{"bond": "C-H", "radicals_formed": "CC(C)(C)CO[CH]C#N + [H]", "enthalpy_of_homolysis_kcal_per_mol": 86.5}
{"bond": "C-O", "radicals_formed": "CC(C)(C)C[O] + [CH2]C#N", "enthalpy_of_homolysis_kcal_per_mol": 74.9}

## CC(C)(C)COCC(=O)O

{"bond": "O-H", "radicals_formed": "CC(C)(C)COCC([O])=O + [H]", "enthalpy_of_homolysis_kcal_per_mol": 110.4}
{"bond": "C-O", "radicals_formed": "CC(C)(C)COC[C]=O + [OH]", "enthalpy_of_homolysis_kcal_per_mol": 108.3}
{"bond": "C-H", "radicals_formed": "[CH2]C(C)(C)COCC(=O)O + [H]", "enthalpy_of_homolysis_kcal_per_mol": 102.6}
{"bond": "C-H", "radicals_formed": "CC(C)(C)[CH]OCC(=O)O + [H]", "enthalpy_of_homolysis_kcal_per_mol": 96.6}
{"bond": "C-O", "radicals_formed": "[CH2]C(C)(C)C + [O]CC(=O)O", "enthalpy_of_homolysis_kcal_per_mol": 88.4}
{"bond": "C-C", "radicals_formed": "[CH3] + C[C](C)COCC(=O)O", "enthalpy_of_homolysis_kcal_per_mol": 88.2}
{"bond": "C-C", "radicals_formed": "[CH2]OCC(C)(C)C + O=[C]O", "enthalpy_of_homolysis_kcal_per_mol": 87.1}
{"bond": "C-H", "radicals_formed": "CC(C)(C)CO[CH]C(=O)O + [H]", "enthalpy_of_homolysis_kcal_per_mol": 87.1}
{"bond": "C-C", "radicals_formed": "C[C](C)C + [CH2]OCC(=O)O", "enthalpy_of_homolysis_kcal_per_mol": 86.1}
{"bond": "C-O", "radicals_formed": "CC(C)(C)C[O] + [CH2]C(=O)O", "enthalpy_of_homolysis_kcal_per_mol": 78.9}

## CC(C)(C)COCC(C)(C)C

{"bond": "C-H", "radicals_formed": "[CH2]C(C)(C)COCC(C)(C)C + [H]", "enthalpy_of_homolysis_kcal_per_mol": 102.5}
{"bond": "C-H", "radicals_formed": "CC(C)(C)[CH]OCC(C)(C)C + [H]", "enthalpy_of_homolysis_kcal_per_mol": 95.9}
{"bond": "C-C", "radicals_formed": "[CH3] + C[C](C)COCC(C)(C)C", "enthalpy_of_homolysis_kcal_per_mol": 88.4}
{"bond": "C-O", "radicals_formed": "[CH2]C(C)(C)C + CC(C)(C)C[O]", "enthalpy_of_homolysis_kcal_per_mol": 86.8}
{"bond": "C-C", "radicals_formed": "C[C](C)C + [CH2]OCC(C)(C)C", "enthalpy_of_homolysis_kcal_per_mol": 84.9}

## CC(C)(C)COCCO

{"bond": "O-H", "radicals_formed": "CC(C)(C)COCC[O] + [H]", "enthalpy_of_homolysis_kcal_per_mol": 106.7}
{"bond": "C-H", "radicals_formed": "[CH2]C(C)(C)COCCO + [H]", "enthalpy_of_homolysis_kcal_per_mol": 102.5}
{"bond": "C-H", "radicals_formed": "CC(C)(C)[CH]OCCO + [H]", "enthalpy_of_homolysis_kcal_per_mol": 96.3}
{"bond": "C-O", "radicals_formed": "[CH2]COCC(C)(C)C + [OH]", "enthalpy_of_homolysis_kcal_per_mol": 96.2}
{"bond": "C-H", "radicals_formed": "CC(C)(C)CO[CH]CO + [H]", "enthalpy_of_homolysis_kcal_per_mol": 95.9}
{"bond": "C-H", "radicals_formed": "CC(C)(C)COC[CH]O + [H]", "enthalpy_of_homolysis_kcal_per_mol": 94.9}
{"bond": "C-C", "radicals_formed": "[CH3] + C[C](C)COCCO", "enthalpy_of_homolysis_kcal_per_mol": 88.5}
{"bond": "C-O", "radicals_formed": "[CH2]C(C)(C)C + [O]CCO", "enthalpy_of_homolysis_kcal_per_mol": 87.7}
{"bond": "C-O", "radicals_formed": "CC(C)(C)C[O] + [CH2]CO", "enthalpy_of_homolysis_kcal_per_mol": 86.9}
{"bond": "C-C", "radicals_formed": "[CH2]OCC(C)(C)C + [CH2]O", "enthalpy_of_homolysis_kcal_per_mol": 85.1}
{"bond": "C-C", "radicals_formed": "C[C](C)C + [CH2]OCCO", "enthalpy_of_homolysis_kcal_per_mol": 85.1}